Bond lengths and angles (computed, gas phase, atoms numbered as in the SMILES, hydrogens last)

CC(=O)[C@H]1CC[C@@H](O)SC1

| bond | length (Å) |
| --- | --- |
| C1-C2 | 1.509 |
| C2=O3 | 1.212 |
| C2-C4 | 1.520 |
| C4-C5 | 1.535 |
| C5-C6 | 1.524 |
| C6-C7 | 1.517 |
| C7-O8 | 1.414 |
| C7-S9 | 1.813 |
| S9-C10 | 1.809 |
| C10-C4 | 1.525 |
| C1-H11 | 1.090 |
| C1-H12 | 1.091 |
| C1-H13 | 1.085 |
| C4-H14 | 1.091 |
| C5-H15 | 1.092 |
| C5-H16 | 1.091 |
| C6-H17 | 1.090 |
| C6-H18 | 1.091 |
| C7-H19 | 1.093 |
| O8-H20 | 0.960 |
| C10-H21 | 1.090 |
| C10-H22 | 1.090 |

| angle | value (degrees) |
| --- | --- |
| C1-C2-O3 | 121.3 |
| C1-C2-C4 | 118.4 |
| O3-C2-C4 | 120.3 |
| C2-C4-C5 | 108.7 |
| C2-C4-C10 | 112.8 |
| C5-C4-C10 | 111.0 |
| C4-C5-C6 | 112.6 |
| C5-C6-C7 | 113.3 |
| C6-C7-O8 | 107.3 |
| C6-C7-S9 | 112.5 |
| O8-C7-S9 | 112.3 |
| C7-S9-C10 | 98.1 |
| S9-C10-C4 | 111.8 |

OC[C@H]1CCC[C@H]2CNC[C@@H]12

| bond | length (Å) |
| --- | --- |
| O1-C2 | 1.412 |
| C2-C3 | 1.534 |
| C3-C4 | 1.533 |
| C4-C5 | 1.528 |
| C5-C6 | 1.525 |
| C6-C7 | 1.526 |
| C7-C8 | 1.535 |
| C8-N9 | 1.483 |
| N9-C10 | 1.478 |
| C10-C11 | 1.522 |
| C11-C3 | 1.542 |
| C11-C7 | 1.537 |
| O1-H12 | 0.970 |
| C2-H13 | 1.092 |
| C2-H14 | 1.091 |
| C3-H15 | 1.094 |
| C4-H16 | 1.094 |
| C4-H17 | 1.092 |
| C5-H18 | 1.091 |
| C5-H19 | 1.091 |
| C6-H20 | 1.093 |
| C6-H21 | 1.093 |
| C7-H22 | 1.094 |
| C8-H23 | 1.091 |
| C8-H24 | 1.091 |
| N9-H25 | 1.009 |
| C10-H26 | 1.088 |
| C10-H27 | 1.095 |
| C11-H28 | 1.093 |

| angle | value (degrees) |
| --- | --- |
| O1-C2-C3 | 114.9 |
| C2-C3-C4 | 108.9 |
| C2-C3-C11 | 118.5 |
| C4-C3-C11 | 108.4 |
| C3-C4-C5 | 111.9 |
| C4-C5-C6 | 110.8 |
| C5-C6-C7 | 113.5 |
| C6-C7-C8 | 116.8 |
| C6-C7-C11 | 115.0 |
| C8-C7-C11 | 103.3 |
| C7-C8-N9 | 105.3 |
| C8-N9-C10 | 108.0 |
| N9-C10-C11 | 103.0 |
| C10-C11-C3 | 116.1 |